Reaction enthalpies from bond strengths, computed (gas phase, 298.15 K, bond dissociation enthalpies in kJ/mol, machine-learned potential, ±3 kJ/mol)

COC(=O)N1CCC(Cc2ccccc2)CC1=O + CCl -> CN1CCC(Cc2ccccc2)CC1=O + COC(=O)Cl; broken N-C in COC(=O)N1CCC(Cc2ccccc2)CC1=O 407.0, C-Cl in CCl 349.7; formed N-C in CN1CCC(Cc2ccccc2)CC1=O 385.1, C-Cl in COC(=O)Cl 359.7; ΔH 756.7 - 744.8 = 11.9 kJ/mol